Calculated geometry (isolated molecules, Å, at the energy minimum)

46
C14H29NOS
H -4.1133 0.3273 2.2255
H 3.3156 0.1551 0.0286
H 3.3338 2.3236 0.8274
H 2.2514 3.2781 -1.2375
C -0.0995 0.5561 -0.3990
H -3.4406 0.2128 0.5996
H -2.3646 0.3555 1.9871
H 1.9086 4.1155 0.2634
H -1.4362 2.9842 -3.5976
C 0.6524 -3.5629 1.3042
H 2.0401 -5.0213 0.9227
H 1.7613 1.8167 1.3964
C -2.1498 -2.2204 0.9209
C 2.4882 0.7548 -0.3574
H 1.1470 -3.3260 2.2475
H -0.1504 2.8567 -4.8086
C 1.3252 -1.2238 0.6611
H -4.1977 -2.0368 1.4426
H 1.3243 -0.7433 1.6454
H -0.0896 3.9637 -1.1032
H -2.1836 -3.3131 0.9947
C 2.3412 2.0191 0.4904
H -3.0942 -1.8929 2.8011
H 1.1365 -4.6360 -0.3685
H -0.2968 3.1390 0.4240
N 1.6083 -4.2476 0.4380
H -0.0942 -2.4617 -0.3789
S 0.3834 1.5648 -2.9079
H 2.2675 -1.7640 0.5570
C 0.2304 3.0870 -0.5348
C 0.2082 -2.2539 0.6588
C 1.2552 -0.1615 -0.4403
C -3.2952 -0.0873 1.6386
C -3.2471 -1.6035 1.7601
H -0.3363 0.8139 0.6362
O -0.9048 -1.7263 1.3699
C -0.2794 1.8268 -1.2342
H -1.3559 1.9616 -1.3744
H 0.0705 3.9149 -3.4088
H 2.7773 1.0623 -1.3637
H -2.2885 -1.9549 -0.1365
C 1.7284 3.1864 -0.2820
H -0.2339 -4.1597 1.5432
H 1.3173 -0.6930 -1.3961
C -0.3577 2.9742 -3.7477
H -0.8625 -0.1602 -0.7072

Structure: CCCO[C@H](CN)C[C@@H]1CCCC[C@@H](SC)C1

36
C14H19NO2
C -0.7409 4.4103 -0.6395
H -2.4261 2.5506 0.4101
C -1.0737 -1.3313 1.6460
C 1.5469 -2.4630 -2.7957
O 0.5925 -1.9003 -0.1105
C 0.1961 0.4073 0.5704
C 1.4622 -1.3148 1.9208
C -2.0201 -0.1839 1.2414
C 0.3064 -1.0394 0.9957
H -1.4233 -2.3107 1.3249
H -0.3064 -0.7939 -1.6103
C -0.4199 3.0085 -0.2009
H -2.5953 0.1817 2.0917
C 1.2019 1.2178 0.0602
H -0.5686 -2.7863 -3.0714
H 1.8480 -3.1688 -3.5682
H 0.1533 -3.7970 -1.8304
H 2.1726 -2.0683 1.6056
H -0.8454 4.4637 -1.7240
H 1.1250 0.5258 4.2276
C -0.3029 -1.8116 -1.2064
C -1.1018 0.8757 0.6922
C -1.4140 2.1765 0.3105
H 1.6585 3.1635 -0.7128
N 1.7303 -0.7713 3.0424
C 0.8852 2.5151 -0.3207
O 0.7748 0.1941 3.3978
C 0.1616 -2.7938 -2.2597
H 1.5647 -1.4616 -3.2275
H 2.2149 0.8480 -0.0327
H 0.0497 5.1018 -0.3518
H 2.2841 -2.4956 -1.9964
H -1.6736 4.7553 -0.1978
H -1.3219 -2.0525 -0.8853
H -0.9581 -1.3542 2.7257
H -2.7365 -0.4974 0.4790

Structure: CCCO[C@]1(/C=N\O)CCc2cc(C)ccc21

50
C17H28N2O3
H 1.0289 1.1861 -2.4858
N -3.3135 -1.2263 -1.9441
O 2.5971 0.4725 1.7658
C -0.3598 1.5336 -0.9067
H -5.5982 -2.1275 1.2797
O -2.0148 -2.0976 -0.1344
H 2.7159 -2.1594 1.8861
C 1.5995 -1.0093 3.3344
H 2.0685 -3.1218 3.2142
H -1.8597 -1.7043 -3.3516
H -0.0003 -0.5464 -2.3268
H -4.0298 -1.2618 1.2518
H -0.0752 -1.5758 -0.0008
H -2.7674 -3.2027 -1.7090
C 3.4286 1.0905 -0.4249
H 3.8429 1.9333 -0.9570
H 0.9940 -2.5521 1.9429
C -0.9274 -0.6043 -1.7465
C 1.8615 -2.2855 2.5487
H -0.4511 -2.6603 -1.3564
C 2.4506 1.3323 0.6757
C -2.1065 -0.8742 -2.6860
C -4.2842 -2.7284 -0.2821
C -3.0459 -2.3474 -1.0849
H 0.5867 -0.0114 1.7091
H 0.7278 3.6464 -1.9792
H 2.3442 3.0773 -2.2824
H 1.7407 -0.3194 -0.5807
H 3.0428 4.0116 -0.3573
O -4.7796 -3.8229 -0.4146
C -0.7979 -1.7889 -0.7856
H 4.1010 0.2595 -0.2767
C 1.0466 1.5897 -1.4702
H 0.7184 -1.1307 3.9671
C 1.5318 3.0422 -1.5572
C -4.8326 -1.6851 0.6507
H 1.0707 1.0568 3.0366
C 1.9831 2.7311 0.9916
H -5.2745 -0.8768 0.0659
H -2.3070 0.0022 -3.3001
H -3.5621 -0.4300 -1.3666
C 1.3775 0.1917 2.4421
H -0.6702 2.4079 -0.3323
H 1.4303 4.5505 0.0084
C 1.9637 0.7391 -0.6118
C 2.0186 3.6636 -0.2237
N -1.2263 0.6070 -1.0021
H 2.4406 -0.7925 3.9949
H 0.9655 2.6727 1.3853
H 2.6062 3.1454 1.7865

Structure: CCCO[C@]12CCC[C@H](/C=N\[C@@H]3CN[C@H](C(C)=O)OC3)[C@H]1C2

34
C11H17F3O3
H -0.3169 -2.3961 -0.4709
H 0.0173 -0.6806 2.9522
C -0.6770 -1.2435 2.3243
H 1.0979 4.0828 -1.5178
H 0.9483 -2.6657 2.2136
C 0.4766 -2.1175 0.2194
H -1.3774 -0.7265 -1.5761
C 0.5657 2.1534 -0.8173
C 0.0491 -2.4200 1.6495
H -1.4154 3.8251 0.2155
C -1.5538 -0.1112 -0.6931
F 2.7372 -4.2643 -1.3663
H -0.5789 -3.3085 1.6443
H -1.4132 3.9661 -1.5417
H 1.2779 -0.5306 -0.9789
C -1.2636 -0.2611 1.3461
H -0.0006 1.8494 -1.7072
H -1.4625 -1.6130 2.9827
O 1.6318 -2.9534 -0.0595
H 1.6207 -0.3843 0.7495
C 1.6138 -3.5811 -1.2342
F 0.5892 -4.4368 -1.3507
C 0.5457 3.6591 -0.6768
C -0.3583 0.2351 0.2129
C 0.8575 -0.6615 0.0179
F 1.5137 -2.7382 -2.2761
O -2.1615 -0.8648 0.3799
H 1.0893 3.9276 0.2303
H -2.1474 0.7678 -0.9524
H 1.5913 1.7910 -0.9293
H -0.8515 5.3098 -0.5513
C -0.8657 4.2246 -0.6342
O -0.0312 1.5905 0.3427
H -1.7481 0.5766 1.8529

Structure: CCCO[C@]12CO[C@H]1CC[C@H](OC(F)(F)F)C2

49
C18H25N3O2S
N -2.3995 4.1174 -0.8333
H -2.3720 4.3325 3.6861
C 1.4039 0.7074 -0.9986
H -0.1082 -3.2656 -3.0287
H -1.5451 -5.2298 0.5266
H -1.9998 -4.1333 -1.6745
C -0.0714 -3.2755 -1.9337
O -0.5819 1.1093 -3.5804
H 1.1123 1.9420 0.7892
H -1.1668 -3.5087 0.6120
C -2.5051 4.0968 1.5619
C 1.3374 -0.1981 1.2115
C 3.2292 -1.6845 0.7251
C 1.8040 -1.3474 0.2915
H 2.5920 -1.0947 -1.7316
C 1.7192 -0.8146 -1.1432
H -0.6967 -5.3003 -1.8281
S 2.1804 -0.3995 2.8135
C 0.3532 -0.9838 -1.8547
H 3.5782 -2.6097 0.2631
H 0.2640 -0.2519 1.3870
C -1.7411 2.9529 -0.7438
H 3.9045 -0.8817 0.4208
H -1.7029 3.0001 -2.7519
H 2.7461 1.3048 0.5699
H -0.7015 0.3206 -0.4731
C -0.0875 0.3911 -1.3636
C -1.8133 2.8971 1.5119
C 1.6846 1.0824 0.4460
C -2.9425 4.7289 2.8485
H -3.9976 4.5376 3.0434
C -2.7672 4.6669 0.3170
H 0.4749 -0.9921 -2.9415
N -1.4247 2.3126 0.3757
H 4.2000 -1.6968 2.6838
C 3.2115 -1.7898 2.2403
H 2.7661 -2.7293 2.5657
C -0.9747 -4.3491 -1.3701
N -1.3860 2.4350 -1.9782
C -0.8860 -4.4512 0.1459
H -1.5468 2.3762 2.4250
H -3.2928 5.6125 0.2441
H -2.8004 5.8079 2.8228
O -0.4949 -2.0184 -1.4368
H 0.9694 -3.4611 -1.6354
C -0.7027 1.2970 -2.3852
H 1.1662 -2.2213 0.4344
H 0.1313 -4.6931 0.4581
H 1.8806 1.3521 -1.7346

Structure: CCCO[C@H]1[C@H](C(=O)Nc2ncc(C)cn2)[C@H]2C[C@@H]3SCC[C@@H]3[C@H]21

46
C13H24N2O5S2
S -0.6131 0.6739 -2.8910
O 2.9706 -0.8842 -0.5209
C 3.8190 1.4545 1.5478
H 4.5046 1.8091 2.3117
H -2.8742 -2.2693 -0.4868
H 2.2374 2.3850 2.7508
C 2.3133 -1.0830 0.4831
H 4.2204 3.3120 0.3723
H -0.0461 2.5285 -0.5338
C 2.3432 1.7796 1.8460
H -0.9842 1.5488 0.5764
H -4.5055 0.3704 -1.3313
H -3.8446 -3.3172 -1.5010
H -2.1020 -0.4021 0.7097
H -4.4252 -1.4454 -3.0000
H -3.5103 0.7826 -2.7368
H 1.5240 1.0116 -0.7972
C -1.5379 1.3254 -1.4758
C 0.6175 0.4758 -0.5352
O -0.3971 -2.4517 0.3354
N -1.5576 -0.5558 1.5589
H 3.4976 -2.5219 1.2336
H 1.2017 -0.7537 -2.2398
N 2.7150 -1.9326 1.4561
H -2.0781 -0.8649 2.3667
H -2.6769 -1.5287 -2.8535
H -4.6319 -2.0628 -0.5474
S -0.2271 -1.4619 1.3531
C -3.7449 -2.2950 -1.1396
H 2.0873 -2.2051 2.1958
O -2.5003 0.4085 -0.9748
H 4.0519 0.4269 1.2987
O 0.1415 -1.8938 2.6759
H 3.7378 1.9129 -0.6289
O 2.2548 2.6303 0.6815
C -3.5844 0.1281 -1.8669
H 1.5013 0.1205 2.8389
H -0.3293 -1.2615 -1.5167
C -0.4952 1.5485 -0.3937
C -3.5940 -1.3230 -2.3009
C 1.0247 -0.2650 0.7677
H 0.3230 1.2094 2.1545
H -2.0327 2.2487 -1.7825
C 1.2683 0.7065 1.9485
C 3.6437 2.3886 0.3470
C 0.2942 -0.4074 -1.7556

Structure: CCCO[C@H]1C[C@@H]([C@](C[C@H]2CCO2)(C(N)=O)S(N)(=O)=O)CS1